Isomers (computed, gas phase, 298.15 K)

**C14H15NO3 (±0.3 kcal/mol)**

| isomer | ΔH relative to the lowest isomer listed (kcal/mol) |
| --- | --- |
| O=C[C@@H](/C=C/C1CCC1)c1ccc([N+](=O)[O-])cc1 | 0.0 |
| O=C[C@@H](/C=C\C1CCC1)c1ccc([N+](=O)[O-])cc1 | 0.4 |

**C6H4N2O3 (±0.5 kcal/mol)**

| isomer | ΔH relative to the lowest isomer listed (kcal/mol) |
| --- | --- |
| N#CCc1cc(C(=O)O)on1 | 0.0 |
| N#CCc1cc(C(=O)O)no1 | 1.1 |

**C18H21N3O3 (±0.3 kcal/mol)**

| isomer | ΔH relative to the lowest isomer listed (kcal/mol) |
| --- | --- |
| N#C[C@@]12CNCC[C@@H]1CC[C@@H]2C(=O)Cc1ccc(O/C=N/O)cc1 | 0.0 |
| N#C[C@@]12CNCC[C@@H]1CC[C@H]2C(=O)Cc1ccc(O/C=N\O)cc1 | 4.3 |
| N#C[C@@]12CNCC[C@@H]1CC[C@H]2C(=O)Cc1ccc(O/C=N/O)cc1 | 4.9 |
| N#C[C@@]12CNCC[C@H]1CC[C@@H]2C(=O)Cc1ccc(O/C=N\O)cc1 | 5.0 |

**C8H17NSi (±0.2 kcal/mol)**

| isomer | ΔH relative to the lowest isomer listed (kcal/mol) |
| --- | --- |
| C[Si](C)(C)/C(=C/N)C1CC1 | 0.0 |
| C[Si](C)(C)/C(=C\N)C1CC1 | 2.7 |